Calculated conformers (gas phase, atoms numbered as in the SMILES, hydrogens last, machine-learned potential, ±0.4 kJ/mol)

**ON[C@@]12CNN[C@H]1C[C@H](Br)N2C(F)F**

| conformer | shape | relative energy (kJ/mol) |
| --- | --- | --- |
| 1 | H15-O1-N2-C3 105°; O1-N2-C3-C4 50°; C9-N11-C12-F13 -172° | 0.00 |
| 2 | H15-O1-N2-C3 117°; O1-N2-C3-C4 57°; C9-N11-C12-F13 -62° | 1.64 |
| 3 | H15-O1-N2-C3 122°; O1-N2-C3-C4 -172°; C9-N11-C12-F13 -167° | 10.75 |
| 4 | H15-O1-N2-C3 132°; O1-N2-C3-C4 44°; C9-N11-C12-F13 -54° | 16.18 |
| 5 | H15-O1-N2-C3 104°; O1-N2-C3-C4 55°; C9-N11-C12-F13 67° | 20.23 |

**ON[C@@]12N[C@@H](Cl)C[C@H]1C[C@@H]1C[C@@H](F)CCCC[C@H]12**

| conformer | shape | relative energy (kJ/mol) |
| --- | --- | --- |
| 1 | H19-O1-N2-C3 -111°; O1-N2-C3-N4 54° | 0.00 |
| 2 | H19-O1-N2-C3 100°; O1-N2-C3-N4 -78° | 9.60 |
| 3 | H19-O1-N2-C3 -131°; O1-N2-C3-N4 -170° | 10.54 |
| 4 | H19-O1-N2-C3 121°; O1-N2-C3-N4 47° | 13.70 |
| 5 | H19-O1-N2-C3 128°; O1-N2-C3-N4 170° | 16.07 |

**ON[C@@]12N[C@@H](Cl)C[C@H]1C[C@H]1C[C@H](F)CCCC[C@@H]12**

| conformer | shape | relative energy (kJ/mol) |
| --- | --- | --- |
| 1 | H19-O1-N2-C3 129°; O1-N2-C3-N4 59° | 0.00 |
| 2 | H19-O1-N2-C3 -115°; O1-N2-C3-N4 61° | 2.21 |
| 3 | H19-O1-N2-C3 100°; O1-N2-C3-N4 -78° | 8.26 |
| 4 | H19-O1-N2-C3 -127°; O1-N2-C3-N4 -175° | 10.01 |
| 5 | H19-O1-N2-C3 -87°; O1-N2-C3-N4 70° | 19.21 |

**ON[C@@]12N[C@@H](Cl)C[C@H]1C[C@H]1C[C@H](F)CCCC[C@H]12**

| conformer | shape | relative energy (kJ/mol) |
| --- | --- | --- |
| 1 | H19-O1-N2-C3 124°; O1-N2-C3-N4 50° | 0.00 |
| 2 | H19-O1-N2-C3 -43°; O1-N2-C3-N4 48°; hydrogen bond O1-H···N4 2.08 Å | 1.66 |
| 3 | H19-O1-N2-C3 128°; O1-N2-C3-N4 166° | 9.38 |
| 4 | H19-O1-N2-C3 -45°; O1-N2-C3-N4 51°; hydrogen bond O1-H···N4 2.11 Å | 9.73 |
| 5 | H19-O1-N2-C3 94°; O1-N2-C3-N4 -62° | 14.63 |

**ON[C@@]12O[C@@H]1CCC[C@H]2[C@H](O)c1ncsn1**

| conformer | shape | relative energy (kJ/mol) |
| --- | --- | --- |
| 1 | H17-O1-N2-C3 -106°; O1-N2-C3-O4 82°; C8-C9-C10-O11 70°; C9-C10-O11-H28 -130°; C9-C10-C12-N13 -56°; hydrogen bond N2-H···O11 2.22 Å; hydrogen bond O11-H···N16 2.07 Å | 0.00 |
| 2 | H17-O1-N2-C3 -89°; O1-N2-C3-O4 -113°; C8-C9-C10-O11 -177°; C9-C10-O11-H28 -49°; C9-C10-C12-N13 73°; hydrogen bond O1-H···N13 1.88 Å | 0.46 |
| 3 | H17-O1-N2-C3 91°; O1-N2-C3-O4 67°; C8-C9-C10-O11 -153°; C9-C10-O11-H28 -155°; C9-C10-C12-N13 147°; hydrogen bond O1-H···O11 1.89 Å; hydrogen bond O11-H···N13 2.07 Å | 0.88 |
| 4 | H17-O1-N2-C3 -106°; O1-N2-C3-O4 82°; C8-C9-C10-O11 69°; C9-C10-O11-H28 -121°; C9-C10-C12-N13 119°; hydrogen bond N2-H···O11 2.23 Å; hydrogen bond O11-H···N13 2.04 Å | 2.95 |
| 5 | H17-O1-N2-C3 -80°; O1-N2-C3-O4 -94°; C8-C9-C10-O11 -166°; C9-C10-O11-H28 -45°; C9-C10-C12-N13 71°; hydrogen bond O1-H···N13 2.01 Å | 3.97 |

**ON[C@@]12O[C@H]1CCC[C@H]2[C@@H](O)c1ncsn1**

| conformer | shape | relative energy (kJ/mol) |
| --- | --- | --- |
| 1 | H17-O1-N2-C3 39°; O1-N2-C3-O4 -32°; C8-C9-C10-O11 52°; C9-C10-O11-H28 39°; C9-C10-C12-N13 90°; hydrogen bond O1-H···O4 2.06 Å; hydrogen bond N2-H···N16 2.15 Å | 0.00 |
| 2 | H17-O1-N2-C3 35°; O1-N2-C3-O4 -26°; C8-C9-C10-O11 166°; C9-C10-O11-H28 75°; C9-C10-C12-N13 -79°; hydrogen bond O1-H···O4 2.03 Å | 0.05 |
| 3 | H17-O1-N2-C3 -91°; O1-N2-C3-O4 -147°; C8-C9-C10-O11 55°; C9-C10-O11-H28 125°; C9-C10-C12-N13 53°; hydrogen bond O1-H···O11 1.94 Å; hydrogen bond O11-H···N16 2.02 Å | 5.85 |
| 4 | H17-O1-N2-C3 94°; O1-N2-C3-O4 61°; C8-C9-C10-O11 56°; C9-C10-O11-H28 35°; C9-C10-C12-N13 70°; hydrogen bond O1-H···N16 2.02 Å | 8.68 |